Bonds broken and formed, computed (gas phase, 298.15 K, bond dissociation enthalpies in kcal/mol, ±0.5 kcal/mol)

C=CCCOCOCC + CCl (chloromethane) -> C (methane) + C=CC(Cl)COCOCC; broken H-C in C=CCCOCOCC 86.7, C-Cl in CCl (chloromethane) 83.6; formed H-C in C (methane) 104.7, C-Cl in C=CC(Cl)COCOCC 71.1; ΔH 170.3 - 175.8 = -5.5 kcal/mol

O=C(CCl)OCBr + Br (hydrogen bromide) -> ClCBr + O=COCBr; broken C-C in O=C(CCl)OCBr 88.0, Br-H in Br (hydrogen bromide) 87.2; formed C-Br in ClCBr 64.6, C-H in O=COCBr 97.9; ΔH 175.2 - 162.5 = 12.7 kcal/mol